Binding of pairs of molecules (calculated, gas phase, best geometry found, against the relaxed molecules far apart, from a machine-learned potential, ±0.4 kJ/mol)

pair,energy gained on contact (kJ/mol),closest contact
C#CC#CC with Nc1ccccc1 (aniline),18.8,H···N 2.78 Å
CNC(=O)N[SiH3] with C#C (acetylene),19.4,O···H 2.16 Å
C=C[C@@H]1CCN1 with CC(=O)O (acetic acid),50.5,N···H 1.72 Å
N (ammonia) with C=CC=O (acrolein),18.6,H···O 2.25 Å
CC[C@@H](O)C#N with Br (hydrogen bromide),18.9,N···H 2.08 Å
COCCOC with CC(C)=O (acetone),17.7,O···H 2.46 Å
C[N+](=O)[O-] (nitromethane) with c1cc[nH]c1 (pyrrole),29.1,H···N 2.72 Å
C=CN(C)C with Cc1ccccc1 (toluene),13.6,H···H 2.66 Å